## Enthalpies of isomers (computed, gas phase, 298.15 K)

### C7H7BrO (±0.19 kcal/mol)

| isomer | ΔH relative to the lowest isomer listed (kcal/mol) |
| --- | --- |
| BrC/C=C/c1ccco1 | 0.0 |
| BrC/C=C\c1ccco1 | 1.4 |

### C7H13NO3 (±0.2 kcal/mol)

| isomer | ΔH relative to the lowest isomer listed (kcal/mol) |
| --- | --- |
| CC(=O)N[C@@H]1CCC[C@@H](O)O1 | 0.0 |
| CC(=O)N[C@@H]1CCC[C@H](O)O1 | 0.9 |

### C8H16O (±0.19 kcal/mol)

| isomer | ΔH relative to the lowest isomer listed (kcal/mol) |
| --- | --- |
| CC/C=C(\O)CC(C)C | 0.0 |
| CC/C=C(/O)CC(C)C | 0.9 |

### C14H20N2O2 (±0.3 kcal/mol)

| isomer | ΔH relative to the lowest isomer listed (kcal/mol) |
| --- | --- |
| c1cncc(CO[C@@H]2CCN[C@@H]3COCC[C@H]32)c1 | 0.0 |
| c1cncc(CO[C@@H]2CCN[C@H]3COCC[C@@H]32)c1 | 0.7 |
| c1cncc(CO[C@@H]2CCN[C@@H]3COCC[C@@H]32)c1 | 1.2 |
| c1cncc(CO[C@@H]2CCN[C@H]3COCC[C@H]32)c1 | 2.2 |

### C9H17NO (±0.2 kcal/mol)

| isomer | ΔH relative to the lowest isomer listed (kcal/mol) |
| --- | --- |
| C[C@@H]1CN[C@H]2OCCCC[C@@H]12 | 0.0 |
| C[C@@H]1CN[C@@H]2OCCCC[C@H]12 | 1.5 |
| C[C@@H]1CN[C@@H]2OCCCC[C@@H]12 | 2.4 |
| C[C@@H]1CN[C@H]2OCCCC[C@H]12 | 3.8 |

### C16H26N6OS (±1 kcal/mol)

| isomer | ΔH relative to the lowest isomer listed (kcal/mol) |
| --- | --- |
| CNc1c(N)ncc(NN)c1/C=N/[C@@]12CCC[C@@H](O)C[C@H]1CCS2 | 0.0 |
| CN([C@@H](S)C(C)(C)C)[C@]1(NC(=O)CC#Cn2ccnn2)CCCN1 | 43.7 |

### C16H22N2O3S2 (±0.3 kcal/mol)

| isomer | ΔH relative to the lowest isomer listed (kcal/mol) |
| --- | --- |
| O=S(=O)(c1cc(/N=C/[C@@]23CCCC[C@H]2CCCS3)on1)C1CC1 | 0.0 |
| O=S(=O)(c1cc(/N=C/[C@@]23CCCC[C@@H]2CCCS3)on1)C1CC1 | 1.2 |
| O=S(=O)(c1cc(/N=C\[C@@]23CCCC[C@H]2CCCS3)on1)C1CC1 | 6.7 |
| O=S(=O)(c1cc(/N=C\[C@@]23CCCC[C@@H]2CCCS3)on1)C1CC1 | 8.1 |

### C9H11NO3 (±0.2 kcal/mol)

| isomer | ΔH relative to the lowest isomer listed (kcal/mol) |
| --- | --- |
| C=CC[C@@H]1C(=O)NC(=O)[C@H]1C(C)=O | 0.0 |
| C=CC[C@@H]1C(=O)NC(=O)[C@@H]1C(C)=O | 2.3 |